Calculated vibrations (isolated molecules, harmonic)

CS[C@@H](NC(C)=O)Sc1nnco1, C6H9N3O2S2:

Frequencies (harmonic, cm-1): 23, 37, 51, 61, 69, 85, 112, 148, 170, 212, 236, 268, 276, 361, 413, 466, 529, 574, 602, 645, 687, 709, 732, 755, 805, 846, 960, 967, 970, 980, 989, 1014, 1017, 1060, 1120, 1147, 1206, 1225, 1262, 1302, 1325, 1357, 1408, 1470, 1479, 1490, 1496, 1512, 1541, 1566, 1749, 3050, 3058, 3090, 3137, 3145, 3151, 3162, 3302, 3548
Zero-point energy: 100.3 kcal/mol
Entropy at 298.15 K (vibrations below 60 cm^-1 counted as 60): 513.2 J/(mol K)
Rotational constants (GHz): 0.925, 0.425, 0.369

CS[C@@H](NC(C)=O)c1snc(C#N)c1C=O, C9H9N3O2S2:

Frequencies (harmonic, cm-1): 34, 40, 47, 59, 73, 80, 103, 119, 141, 145, 168, 212, 222, 238, 251, 277, 318, 366, 429, 444, 486, 506, 560, 583, 603, 614, 658, 702, 716, 736, 753, 797, 861, 949, 979, 982, 1004, 1016, 1026, 1036, 1061, 1141, 1228, 1254, 1291, 1358, 1361, 1394, 1409, 1419, 1458, 1470, 1480, 1486, 1496, 1540, 1543, 1741, 1744, 2288, 2994, 3052, 3059, 3081, 3142, 3147, 3155, 3155, 3563
Zero-point energy: 109.9 kcal/mol
Entropy at 298.15 K (vibrations below 60 cm^-1 counted as 60): 565.7 J/(mol K)
Rotational constants (GHz): 0.689, 0.278, 0.264

CS[C@@H](NC(F)(F)F)c1cn[nH]c1, C6H8F3N3S:

Frequencies (harmonic, cm-1): 22, 46, 67, 83, 97, 146, 172, 193, 238, 283, 329, 385, 431, 510, 529, 582, 617, 642, 664, 691, 719, 732, 782, 831, 845, 879, 913, 949, 984, 992, 1014, 1059, 1107, 1150, 1162, 1221, 1226, 1283, 1318, 1331, 1343, 1357, 1406, 1433, 1471, 1488, 1492, 1504, 1619, 3038, 3052, 3148, 3152, 3253, 3281, 3546, 3688
Zero-point energy: 95.1 kcal/mol
Entropy at 298.15 K (vibrations below 60 cm^-1 counted as 60): 475.1 J/(mol K)
Rotational constants (GHz): 0.893, 0.552, 0.408